**Computed electron affinities of radicals (isolated molecules, 298.15 K, from a machine-learned potential, ±0.03 eV)**

| radical | anion | electron affinity (eV) |
| --- | --- | --- |
| [NH]c1cnsc1NC(=O)C#Cc1nccc(C(N)C=NO)n1 | [NH-]c1cnsc1NC(=O)C#Cc1nccc(C(N)C=NO)n1 | 2.027 |
| [NH]c1cnsn1 | [NH-]c1cnsn1 | 2.246 |
| Nc1cnsc1NC(=O)C#Cc1nccc(C(N)C=N[O])n1 | Nc1cnsc1NC(=O)C#Cc1nccc(C(N)C=N[O-])n1 | 2.367 |
| [NH]c1cnsc1B(O)O | [NH-]c1cnsc1B(O)O | 2.368 |
| Nc1cnsc1[N]C(=O)C#Cc1nccc(C(N)C=NO)n1 | Nc1cnsc1[N-]C(=O)C#Cc1nccc(C(N)C=NO)n1 | 2.993 |